Reaction enthalpies from bond strengths (calculated, gas phase, 298.15 K, bond dissociation enthalpies in kcal/mol, from a machine-learned potential, ±0.5 kcal/mol)

COc1cscc1C#N + S -> CS + N#Cc1cscc1O
Broken: C-O in COc1cscc1C#N 63.7, S-H in S 90.9
Formed: C-S in CS 74.4, O-H in N#Cc1cscc1O 84.4
ΔH = 154.6 - 158.8 = -4.2 kcal/mol

Clc1csnn1 + C -> Cc1csnn1 + Cl
Broken: C-Cl in Clc1csnn1 97.3, C-H in C 104.7
Formed: C-C in Cc1csnn1 109.2, Cl-H in Cl 103.0
ΔH = 202.0 - 212.2 = -10.2 kcal/mol

N#CCc1cccs1 + OO -> O + N#CC(O)c1cccs1
Broken: H-C in N#CCc1cccs1 79.1, O-O in OO 50.1
Formed: H-O in O 118.6, C-O in N#CC(O)c1cccs1 71.2
ΔH = 129.2 - 189.8 = -60.6 kcal/mol

O=C(NBr)NCO + N -> NC(=O)NCO + NBr
Broken: C-N in O=C(NBr)NCO 84.0, N-H in N 107.2
Formed: C-N in NC(=O)NCO 99.2, N-H in NBr 93.5
ΔH = 191.2 - 192.7 = -1.5 kcal/mol